## Proton affinities, calculated (gas phase, 298.15 K, ±0.02 eV)

### C#CCCC(=O)C=C

ion formed	atom	proton affinity (eV)
C#CCCC(=[OH+])C=C	O	8.872

### C=C(C)C=CC(=O)Cc1ccc(C#N)cc1

ion formed	atom	proton affinity (eV)
C=C(C)C=CC(=[OH+])Cc1ccc(C#N)cc1	O	9.066
C=C(C)C=CC(=O)Cc1ccc(C#[NH+])cc1	N	8.632

### C=C(C)CC(=O)C=CC(F)(F)F

ion formed	atom	proton affinity (eV)
C=C(C)CC(=[OH+])C=CC(F)(F)F	O	8.564

### C=C(C)CC(=O)C=Cc1ccncc1

ion formed	atom	proton affinity (eV)
C=C(C)CC(=O)C=Cc1cc[nH+]cc1	N	9.751
C=C(C)CC(=[OH+])C=Cc1ccncc1	O	9.107

### C=CC(=O)CBr

ion formed	atom	proton affinity (eV)
C=CC(=[OH+])CBr	O	8.551

### C=CC(=O)CC(=O)O

ion formed	atom	proton affinity (eV)
C=CC(=[OH+])CC(=O)O	O	8.966

### C=CC(=O)CC(N)=O

ion formed	atom	proton affinity (eV)
C=CC(=O)CC(N)=[OH+]	O	9.355

### C=CC(=O)CC1CCC1

ion formed	atom	proton affinity (eV)
C=CC(=[OH+])CC1CCC1	O	8.822

### C=CC(=O)CCC(=O)O

ion formed	atom	proton affinity (eV)
C=CC(=[OH+])CCC(=O)O	O	9.166

### C=CC(=O)CCC(C)=O

ion formed	atom	proton affinity (eV)
C=CC(=[OH+])CCC(C)=O	O	9.307

### C=CC(=O)CCCl

ion formed	atom	proton affinity (eV)
C=CC(=[OH+])CCCl	O	8.685

### C=CC(=O)CCc1ccccc1

ion formed	atom	proton affinity (eV)
C=CC(=[OH+])CCc1ccccc1	O	9.039